**Binding of pairs of molecules (computed, gas phase, best geometry found, against the relaxed molecules far apart, ±0.1 kcal/mol)**

| pair | binding energy (kcal/mol) | closest contact |
| --- | --- | --- |
| hydrogen bromide, Br with [SiH4] | 1.0 | H···H 2.70 Å |
| ethanol, CCO with nitrogen, N#N | 1.3 | H···N 2.47 Å |
| [SiH3]/C=C/Cl with chloromethane, CCl | 3.2 | C···H 3.02 Å |
| C#C/C=C(/C)O with hydrogen sulfide, S | 3.2 | H···S 2.52 Å |
| C=C/C=C/[SiH3] with hydrogen fluoride, F | 4.1 | C···H 2.25 Å |
| NC(N)CCl with benzene, c1ccccc1 | 4.2 | H···H 2.56 Å |
| C#CCCl with pyridine, c1ccncc1 | 4.4 | H···N 2.19 Å |
| NC(=O)NO with acetylene, C#C | 4.9 | H···C 2.28 Å |
| O=C1C[C@@H]1F with chlorobenzene, Clc1ccccc1 | 5.2 | H···C 2.84 Å |
| C=C/C=N/S with chloroform, ClC(Cl)Cl | 5.6 | N···H 2.18 Å |
| hydrogen bromide, Br with aniline, Nc1ccccc1 | 6.6 | H···N 1.81 Å |
| N#CCC(=N)O with acetic acid, CC(=O)O | 18.7 | H···O 1.64 Å |

7
Br and [SiH4], binding energy 1.0 kcal/mol
Br -2.647 0.141 1.231
H -1.840 -1.004 1.432
Si 0.896 0.177 -0.534
H 0.002 0.375 -1.687
H 0.761 1.304 0.403
H 2.292 0.084 -1.000
H 0.535 -1.077 0.155

11
CCO and N#N, binding energy 1.3 kcal/mol
C 0.757 -0.826 -0.666
C -0.332 -0.867 0.385
O 0.045 -0.208 1.584
H 0.453 -1.378 -1.556
H 1.674 -1.265 -0.279
H 0.969 0.202 -0.963
H -0.544 -1.895 0.673
H -1.259 -0.441 -0.011
H 0.158 0.722 1.379
N -1.238 3.355 -0.560
N -0.683 2.601 0.013

14
[SiH3]/C=C/Cl and CCl, binding energy 3.2 kcal/mol
Si -0.098 0.057 2.171
C -0.923 -0.843 0.771
C -1.539 -0.165 -0.195
Cl -2.306 -0.920 -1.553
H -0.642 -0.417 3.458
H 1.354 -0.201 2.159
H -0.361 1.499 2.020
H -0.911 -1.925 0.710
H -1.602 0.913 -0.233
C 1.401 0.279 -1.954
Cl 1.456 1.697 -0.879
H 1.538 -0.609 -1.350
H 0.434 0.257 -2.442
H 2.198 0.378 -2.682